# Conformers (calculated, isolated molecules, atoms numbered as in the SMILES, hydrogens last, from a machine-learned potential, ±0.1 kcal/mol)

## CC(=O)C(=O)/C=C\[C@H](C)O

| conformer | shape | energy above the lowest (kcal/mol) |
| --- | --- | --- |
| 1 | C1-C2-C4-O5 3°; C2-C4-C6-C7 164°; C6-C7-C8-C9 -168°; C7-C8-O10-H20 -72°; hydrogen bond O10-H···O5 2.03 Å | 0.00 |
| 2 | C1-C2-C4-O5 6°; C2-C4-C6-C7 174°; C6-C7-C8-C9 89°; C7-C8-O10-H20 63°; hydrogen bond O10-H···O5 1.83 Å | 0.99 |
| 3 | C1-C2-C4-O5 -6°; C2-C4-C6-C7 -169°; C6-C7-C8-C9 -85°; C7-C8-O10-H20 178° | 1.03 |
| 4 | C1-C2-C4-O5 -28°; C2-C4-C6-C7 -39°; C6-C7-C8-C9 -137°; C7-C8-O10-H20 -63°; hydrogen bond O10-H···O3 2.06 Å | 1.43 |
| 5 | C1-C2-C4-O5 -7°; C2-C4-C6-C7 -168°; C6-C7-C8-C9 -87°; C7-C8-O10-H20 82° | 1.72 |

## CC(=O)C(=O)/C=C/[C@H](N)O

| conformer | shape | energy above the lowest (kcal/mol) |
| --- | --- | --- |
| 1 | C1-C2-C4-O5 7°; C2-C4-C6-C7 -177°; C6-C7-C8-N9 -8°; C7-C8-N9-H17 -60°; C7-C8-O10-H19 57° | 0.00 |
| 2 | C1-C2-C4-O5 -3°; C2-C4-C6-C7 -179°; C6-C7-C8-N9 116°; C7-C8-N9-H17 77°; C7-C8-O10-H19 163° | 0.09 |
| 3 | C1-C2-C4-O5 -2°; C2-C4-C6-C7 -178°; C6-C7-C8-N9 -127°; C7-C8-N9-H17 180°; C7-C8-O10-H19 -59° | 0.25 |
| 4 | C1-C2-C4-O5 0°; C2-C4-C6-C7 -179°; C6-C7-C8-N9 -18°; C7-C8-N9-H17 172°; C7-C8-O10-H19 -174° | 0.34 |
| 5 | C1-C2-C4-O5 -1°; C2-C4-C6-C7 -176°; C6-C7-C8-N9 -13°; C7-C8-N9-H17 -44°; C7-C8-O10-H19 170° | 0.61 |

## CC(=O)C(=O)/C=C\[C@H](N)O

| conformer | shape | energy above the lowest (kcal/mol) |
| --- | --- | --- |
| 1 | C1-C2-C4-O5 4°; C2-C4-C6-C7 166°; C6-C7-C8-N9 -164°; C7-C8-N9-H17 177°; C7-C8-O10-H19 -73°; hydrogen bond O10-H···O5 2.05 Å | 0.00 |
| 2 | C1-C2-C4-O5 -7°; C2-C4-C6-C7 -170°; C6-C7-C8-N9 -78°; C7-C8-N9-H17 77°; C7-C8-O10-H19 167° | 0.70 |
| 3 | C1-C2-C4-O5 1°; C2-C4-C6-C7 178°; C6-C7-C8-N9 82°; C7-C8-N9-H17 175°; C7-C8-O10-H19 65°; hydrogen bond O10-H···O5 1.88 Å | 1.10 |

## CC(=O)C(=O)/C=C/[C@H](O)C(C)(C)C

| conformer | shape | energy above the lowest (kcal/mol) |
| --- | --- | --- |
| 1 | C1-C2-C4-O5 0°; C2-C4-C6-C7 179°; C6-C7-C8-O9 10°; C7-C8-O9-H20 56°; C7-C8-C10-C11 64° | 0.00 |
| 2 | C1-C2-C4-O5 0°; C2-C4-C6-C7 -178°; C6-C7-C8-O9 -123°; C7-C8-O9-H20 57°; C7-C8-C10-C11 -61° | 0.28 |
| 3 | C1-C2-C4-O5 5°; C2-C4-C6-C7 -180°; C6-C7-C8-O9 1°; C7-C8-O9-H20 -61°; C7-C8-C10-C11 -56° | 0.65 |
| 4 | C1-C2-C4-O5 -29°; C2-C4-C6-C7 -8°; C6-C7-C8-O9 12°; C7-C8-O9-H20 60°; C7-C8-C10-C11 -55° | 1.00 |
| 5 | C1-C2-C4-O5 31°; C2-C4-C6-C7 6°; C6-C7-C8-O9 12°; C7-C8-O9-H20 61°; C7-C8-C10-C11 66° | 1.19 |